Proton affinities, computed (isolated molecules, 298.15 K, machine-learned potential, ±1.7 kJ/mol)

CCPC:

ion formed,atom,proton affinity (kJ/mol)
CC[PH2+]C,P,921

CN(C)CP:

ion formed,atom,proton affinity (kJ/mol)
C[NH+](C)CP,N,946
CN(C)C[PH3+],P,872

COC(=O)CPCl:

ion formed,atom,proton affinity (kJ/mol)
COC(=O)C[PH2+]Cl,P,846
COC(=[OH+])CPCl,O,831
C[OH+]C(=O)CPCl,O,759